Conformers (calculated, gas phase, atoms numbered as in the SMILES, hydrogens last, ±0.1 kcal/mol)

C#C[C@@]1(C(N)=O)[C@@H](NS(=O)(=O)C2CC2)[C@@]1(Br)B(O)O[Si](C)(C)C

conformer  shape                                                                                                                                                         ΔE (kcal/mol)
1          C2-C3-C4-N5 94°; C3-C4-N5-H25 -170°; C3-C7-N8-S9 -78°; C7-N8-S9-O10 2°; N8-S9-C12-C13 -39°; hydrogen bond N5-H···O10 2.08 Å; hydrogen bond N8-H···O19 1.96 Å  0.00
2          C2-C3-C4-N5 111°; C3-C4-N5-H25 -12°; C3-C7-N8-S9 170°; C7-N8-S9-O10 51°; N8-S9-C12-C13 151°; hydrogen bond N8-H···O19 2.25 Å                                  0.07
3          C2-C3-C4-N5 -28°; C3-C4-N5-H25 -6°; C3-C7-N8-S9 -104°; C7-N8-S9-O10 -54°; N8-S9-C12-C13 -151°                                                                 0.26
4          C2-C3-C4-N5 -44°; C3-C4-N5-H25 -174°; C3-C7-N8-S9 -112°; C7-N8-S9-O10 171°; N8-S9-C12-C13 79°                                                                 1.32
5          C2-C3-C4-N5 -28°; C3-C4-N5-H25 175°; C3-C7-N8-S9 -92°; C7-N8-S9-O10 55°; N8-S9-C12-C13 84°                                                                    3.49

C#C[C@@]1(C(N)=O)[C@@H](NS(=O)(=O)C2CC2)[C@]1(Br)B(O)O[Si](C)(C)C

conformer  shape                                                                                                                            ΔE (kcal/mol)
1          C2-C3-C4-N5 84°; C3-C4-N5-H25 -177°; C3-C7-N8-S9 -86°; C7-N8-S9-O10 11°; N8-S9-C12-C13 153°; hydrogen bond N5-H···O10 2.09 Å     0.00
2          C2-C3-C4-N5 12°; C3-C4-N5-H25 -7°; C3-C7-N8-S9 165°; C7-N8-S9-O10 173°; N8-S9-C12-C13 -83°                                       1.13
3          C2-C3-C4-N5 11°; C3-C4-N5-H25 172°; C3-C7-N8-S9 -83°; C7-N8-S9-O10 149°; N8-S9-C12-C13 -79°                                      1.61
4          C2-C3-C4-N5 2°; C3-C4-N5-H25 -180°; C3-C7-N8-S9 163°; C7-N8-S9-O10 -9°; N8-S9-C12-C13 43°; hydrogen bond O18-H···O10 2.11 Å      1.66
5          C2-C3-C4-N5 -87°; C3-C4-N5-H25 -177°; C3-C7-N8-S9 -107°; C7-N8-S9-O10 175°; N8-S9-C12-C13 152°; hydrogen bond N5-H···O18 2.13 Å  4.64